Reaction thermochemistry, computed (isolated molecules, 298.15 K, from a machine-learned potential, ±0.04 eV):

| reaction | heat of reaction (eV) | ΔG (eV) | log10 K |
| --- | --- | --- | --- |
| NC(=O)c1cccnc1C(F)(F)F + C -> Cc1cccnc1C(F)(F)F + NC=O | 0.189 | 0.062 | -1.1 |
| NC(=O)c1cccnc1C(F)(F)F + O[N+](=O)[O-] -> NC(=O)c1c([N+](=O)[O-])ccnc1C(F)(F)F + O | -0.952 | -0.900 | 15.2 |
| NC(=O)c1cccnc1C(F)(F)F + ClCl -> NC(=O)c1ccc(Cl)nc1C(F)(F)F + Cl | -1.284 | -1.261 | 21.3 |
| NC(=O)c1cccnc1C(F)(F)F + O[N+](=O)[O-] -> NC(=O)c1ccc([N+](=O)[O-])nc1C(F)(F)F + O | -1.127 | -1.070 | 18.1 |